**Geometry (calculated, isolated molecules, Å, at the energy minimum)**

18
C4H6BF3O4
C 0.1615 0.4890 1.4699
H -1.5022 1.7360 0.0763
H -1.2120 1.8826 -3.2386
O -0.6439 1.1730 -2.9306
F 1.8918 -1.8667 0.5627
F 0.3604 -2.2840 2.0238
F 0.0843 -2.8677 -0.0305
H 1.4405 1.1680 2.6363
H 1.2622 0.2576 -0.9794
B -0.7159 1.0292 -1.5783
H -1.1842 -0.8021 0.5217
C 0.2268 -0.0912 -0.9621
C -0.1171 -0.5909 0.4506
O 1.3637 0.4130 2.0377
O -1.5679 1.8220 -0.8832
O -0.6206 1.3799 1.7079
H 0.1964 -0.9429 -1.6431
C 0.5760 -1.9048 0.7589
SMILES: O=C(O)[C@@H](CB(O)O)C(F)(F)F

25
C7H13BO4
H 1.3189 1.5108 2.3852
H -2.4190 -2.6261 -3.1616
H -1.4480 -2.8060 0.0084
H 3.4983 1.7726 0.4110
H 2.0751 0.1067 1.6048
H 2.2237 2.9916 0.5818
H 2.0415 0.4534 -1.1273
C -1.1348 -0.3516 -1.0737
H -0.5995 0.1389 -1.8901
C 1.5996 1.0735 1.4304
C 1.5745 1.3448 -0.7054
C 0.5069 0.9572 0.3439
O -1.6926 -2.9053 -0.9222
H 0.5480 -1.1501 0.0158
O -1.2663 -1.9353 1.6480
B -1.6573 -1.7445 -1.6233
H -1.9917 0.2984 -0.8677
H -1.9472 -0.1515 2.8313
C -0.2039 -0.3682 0.1544
H 1.2802 2.0085 -1.5151
O -1.4196 0.2358 2.1202
C 2.4234 1.9304 0.4448
O -2.0957 -1.7564 -2.9163
H -0.2225 1.7605 0.4550
C -0.9921 -0.7882 1.3679
SMILES: O=C(O)[C@@H](CB(O)O)C1CCC1

20
C5H9BO5
C -0.2803 -0.1395 0.3108
H -0.1534 0.7588 -1.6330
O -2.5515 -0.9253 0.9330
H 2.0977 0.9026 1.1922
H 2.8555 2.6135 -1.5581
O 2.3680 1.5127 0.4916
H -1.4953 -1.6386 -0.7558
C 0.5525 -1.0447 1.1844
B 1.7280 1.3124 -0.6856
H 0.8809 -2.8262 1.6104
O 2.1137 2.0432 -1.7714
O 1.4201 -0.6568 1.9345
H -2.7683 1.0485 0.1683
H -3.6078 -0.2732 -0.7941
O 0.2794 -2.3441 1.0280
C -2.8053 0.0063 -0.1248
H 0.9172 -0.5945 -1.4365
C 0.5343 0.2935 -0.9232
H -0.5087 0.7329 0.9261
C -1.5767 -0.7815 -0.0969
SMILES: O=C(O)[C@@H](CB(O)O)[C@@H]1CO1

20
C5H9BO5
H 2.5710 -0.3321 0.4253
O -0.0833 2.2463 -1.1511
H 0.4247 -1.0398 1.7864
H 0.7545 1.2413 0.8583
O 2.3354 0.4038 -1.5439
C 1.8213 -0.1533 -0.3383
C 0.5182 0.4012 0.2042
B -1.6290 -0.2767 1.5683
O -1.0812 0.2986 -1.6021
C -0.2230 -0.6992 0.9778
H -2.5114 -0.0949 -0.1526
H -0.6101 2.4988 -1.9207
O -1.7675 -0.1802 2.9192
H -2.6611 0.0727 3.1633
H -0.3619 -1.5441 0.2980
C -0.3019 0.9464 -0.9398
O -2.7097 -0.0057 0.7849
H 2.6623 -1.6977 -1.6613
H 0.9733 -1.1263 -2.1218
C 1.8792 -0.9592 -1.5538
SMILES: O=C(O)[C@@H](CB(O)O)[C@H]1CO1